## Conformers (calculated, isolated molecules, atoms numbered as in the SMILES, hydrogens last, ±0.4 kJ/mol)

### CCO[C@H](CCO)Sc1ccccc1S(N)(=O)=O

{"conformer": "1", "shape": "C1-C2-O3-C4 177°; C2-O3-C4-C5 -160°; O3-C4-C5-C6 61°; C4-C5-C6-O7 -75°; C5-C6-O7-H29 45°; hydrogen bond O7-H···O3 2.01 Å", "delta_e_kj_per_mol": 0.00}
{"conformer": "2", "shape": "C1-C2-O3-C4 179°; C2-O3-C4-C5 -161°; O3-C4-C5-C6 68°; C4-C5-C6-O7 62°; C5-C6-O7-H29 66°", "delta_e_kj_per_mol": 4.03}
{"conformer": "3", "shape": "C1-C2-O3-C4 80°; C2-O3-C4-C5 -162°; O3-C4-C5-C6 157°; C4-C5-C6-O7 169°; C5-C6-O7-H29 -76°; hydrogen bond O7-H···O17 2.10 Å", "delta_e_kj_per_mol": 7.73}
{"conformer": "4", "shape": "C1-C2-O3-C4 -178°; C2-O3-C4-C5 -161°; O3-C4-C5-C6 67°; C4-C5-C6-O7 61°; C5-C6-O7-H29 63°", "delta_e_kj_per_mol": 18.83}
{"conformer": "5", "shape": "C1-C2-O3-C4 -179°; C2-O3-C4-C5 -161°; O3-C4-C5-C6 -46°; C4-C5-C6-O7 71°; C5-C6-O7-H29 -50°; hydrogen bond O7-H···O3 2.00 Å", "delta_e_kj_per_mol": 22.75}

### C#C[C@H]1CCC[C@H]2CCC[C@@]21[N+](=O)[O-]

{"conformer": "1", "shape": "C10-C11-N12-O13 3°; C2 on C3 equatorial; C8 on C7 equatorial; C10 on C11 equatorial; N12 on C11 axial", "delta_e_kj_per_mol": 0.00}
{"conformer": "2", "shape": "C10-C11-N12-O13 171°", "delta_e_kj_per_mol": 27.53}

### CCC/N=C(/CC(C)C)OC

{"conformer": "1", "shape": "C1-C2-C3-N4 65°; C2-C3-N4-C5 -172°; N4-C5-C6-C7 10°; C5-C6-C7-C8 71°; N4-C5-O10-C11 179°", "delta_e_kj_per_mol": 0.00}
{"conformer": "2", "shape": "C1-C2-C3-N4 64°; C2-C3-N4-C5 -174°; N4-C5-C6-C7 -98°; C5-C6-C7-C8 -170°; N4-C5-O10-C11 -165°", "delta_e_kj_per_mol": 0.88}
{"conformer": "3", "shape": "C1-C2-C3-N4 -64°; C2-C3-N4-C5 176°; N4-C5-C6-C7 -102°; C5-C6-C7-C8 -172°; N4-C5-O10-C11 -161°", "delta_e_kj_per_mol": 1.19}
{"conformer": "4", "shape": "C1-C2-C3-N4 -179°; C2-C3-N4-C5 -179°; N4-C5-C6-C7 -100°; C5-C6-C7-C8 -170°; N4-C5-O10-C11 -164°", "delta_e_kj_per_mol": 2.36}

### CCC/N=C(\CC(C)C)OC

{"conformer": "1", "shape": "C1-C2-C3-N4 68°; C2-C3-N4-C5 -110°; N4-C5-C6-C7 -107°; C5-C6-C7-C8 62°; N4-C5-O10-C11 1°", "delta_e_kj_per_mol": 0.00}
{"conformer": "2", "shape": "C1-C2-C3-N4 -64°; C2-C3-N4-C5 169°; N4-C5-C6-C7 110°; C5-C6-C7-C8 -60°; N4-C5-O10-C11 0°", "delta_e_kj_per_mol": 0.91}
{"conformer": "3", "shape": "C1-C2-C3-N4 180°; C2-C3-N4-C5 -176°; N4-C5-C6-C7 111°; C5-C6-C7-C8 -62°; N4-C5-O10-C11 -1°", "delta_e_kj_per_mol": 1.68}
{"conformer": "4", "shape": "C1-C2-C3-N4 -175°; C2-C3-N4-C5 -95°; N4-C5-C6-C7 129°; C5-C6-C7-C8 -59°; N4-C5-O10-C11 1°", "delta_e_kj_per_mol": 1.93}
{"conformer": "5", "shape": "C1-C2-C3-N4 -59°; C2-C3-N4-C5 -94°; N4-C5-C6-C7 -109°; C5-C6-C7-C8 -174°; N4-C5-O10-C11 1°", "delta_e_kj_per_mol": 2.30}